Effects of one substituent, calculated (isolated molecules, 298.15 K, ±0.6 kcal/mol)

Bond dissociation enthalpy:

substituent: molecule | product | bond dissociation enthalpy (kcal/mol)
bromo: CC(CBr)OC(=O)Cc1ccc(Cl)cc1 | [CH3] + O=C(Cc1ccc(Cl)cc1)O[CH]CBr | 87.6
trifluoromethyl: CC(CC(F)(F)F)OC(=O)Cc1ccc(Cl)cc1 | [CH3] + O=C(Cc1ccc(Cl)cc1)O[CH]CC(F)(F)F | 90.1
H: CC(C)OC(=O)Cc1ccc(Cl)cc1 | [CH3] + C[CH]OC(=O)Cc1ccc(Cl)cc1 | 90.2
isopropenyl: C=C(C)CC(C)OC(=O)Cc1ccc(Cl)cc1 | C=C(C)C[CH]OC(=O)Cc1ccc(Cl)cc1 + [CH3] | 91.0
dimethylamino: CC(CN(C)C)OC(=O)Cc1ccc(Cl)cc1 | [CH3] + CN(C)C[CH]OC(=O)Cc1ccc(Cl)cc1 | 92.8

Deprotonation enthalpy:

substituent: molecule | product | deprotonation enthalpy (kcal/mol)
4-fluorophenyl: C#CC(O)C(=O)Cc1ccc(F)cc1 | C#C[C-](O)C(=O)Cc1ccc(F)cc1 | 338.3
isopropenyl: C#CC(O)C(=O)CC(=C)C | C#C[C-](O)C(=O)CC(=C)C | 341.8
benzyl: C#CC(O)C(=O)CCc1ccccc1 | C#C[C-](O)C(=O)CCc1ccccc1 | 342.0
propynyl: C#CC(O)C(=O)CC#CC | C#C[C-](O)C(=O)CC#CC | 342.8
H: C#CC(O)C(C)=O | C#C[C-](O)C(C)=O | 345.0

Proton affinity:

substituent: molecule | product | proton affinity (kcal/mol)
formyl: O=CCPO | O=CC[PH2+]O | 208.9
H: CPO | C[PH2+]O | 211.9
amino: NCPO | NC[PH2+]O | 212.1
isopropenyl: C=C(C)CPO | C=C(C)C[PH2+]O | 213.2
carbamoyl: NC(=O)CPO | NC(=O)C[PH2+]O | 214.7